Calculated conformers (gas phase, atoms numbered as in the SMILES, hydrogens last, ±0.1 kcal/mol)

OCCC1C=COC=C1:

conformer: shape | energy above the lowest (kcal/mol)
1: H10-O1-C2-C3 -64°; O1-C2-C3-C4 74°; C2-C3-C4-C5 61° | 0.00
2: H10-O1-C2-C3 -179°; O1-C2-C3-C4 -58°; C2-C3-C4-C5 -62° | 0.51
3: H10-O1-C2-C3 64°; O1-C2-C3-C4 58°; C2-C3-C4-C5 64° | 0.81
4: H10-O1-C2-C3 -179°; O1-C2-C3-C4 -180°; C2-C3-C4-C5 -61° | 0.86
5: H10-O1-C2-C3 63°; O1-C2-C3-C4 178°; C2-C3-C4-C5 -60° | 1.17

c1ccc2nc(Sc3cc[nH]c3)cnc2c1:

1: N5-C6-S7-C8 -177°; C6-S7-C8-C9 85° | 0.00
2: N5-C6-S7-C8 0°; C6-S7-C8-C9 -86° | 0.34
3: N5-C6-S7-C8 3°; C6-S7-C8-C9 80° | 0.36

O=C(Oc1ccncn1)[C@H]1CC[C@@H]2CCCS[C@H]2CC1:

1: O1-C2-O3-C4 -4°; C2-O3-C4-C5 -41°; O1-C2-C10-C11 -24°; C12 on C13 equatorial; C19 on C18 equatorial | 0.00
2: O1-C2-O3-C4 -4°; C2-O3-C4-C5 -49°; O1-C2-C10-C11 111°; C12 on C13 equatorial; C19 on C18 equatorial | 3.52
3: O1-C2-O3-C4 -1°; C2-O3-C4-C5 -48°; O1-C2-C10-C11 -113° | 3.56
4: O1-C2-O3-C4 -12°; C2-O3-C4-C5 107°; O1-C2-C10-C11 105°; C12 on C13 equatorial; C19 on C18 equatorial | 3.65
5: O1-C2-O3-C4 -10°; C2-O3-C4-C5 101°; O1-C2-C10-C11 -33° | 3.73